Relaxed molecules: calculated positions (Å); atoms in the order of the SMILES, hydrogens last

## c1cc(-c2cnn[nH]2)ccn1

Bonds of each atom but hydrogen, with their lengths:
C1: C2 1.387, N11 1.337, H12 1.082
C2: C1 1.387, C3 1.395, H13 1.080
C3: C2 1.395, C4 1.458, C9 1.395
C4: C3 1.458, C5 1.376, N8 1.353
C5: C4 1.376, N6 1.360, H14 1.074
N6: C5 1.360, N7 1.301
N7: N6 1.301, N8 1.341
N8: C4 1.353, N7 1.341, H15 1.004
C9: C3 1.395, C10 1.389, H16 1.081
C10: C9 1.389, N11 1.335, H17 1.082
N11: C1 1.337, C10 1.335

Aromatic bonds: C1:C2, C1:N11, C2:C3, C3:C9, C4:C5, C4:N8, C5:N6, N6:N7, N7:N8, C9:C10, C10:N11

Angles: C2–C1–N11 124°, C1–C2–C3 119°, C2–C3–C4 121°, C2–C3–C9 117°, C4–C3–C9 122°, C3–C4–C5 133°, C3–C4–N8 124°, C5–C4–N8 103°, C4–C5–N6 109°, C5–N6–N7 109°, N6–N7–N8 107°, C4–N8–N7 112°, C3–C9–C10 119°, C9–C10–N11 124°, C1–N11–C10 117°

C1: at (-1.932, -0.809, 1.483)
C2: at (-0.582, -0.762, 1.168)
C3: at (-0.173, -0.025, 0.057)
C4: at (1.236, 0.044, -0.312)
C5: at (2.296, -0.811, -0.118)
N6: at (3.410, -0.272, -0.682)
N7: at (3.102, 0.876, -1.210)
N8: at (1.792, 1.069, -0.999)
C9: at (-1.160, 0.629, -0.680)
C10: at (-2.484, 0.523, -0.275)
N11: at (-2.884, -0.180, 0.787)
H12: at (-2.268, -1.374, 2.342)
H13: at (0.140, -1.276, 1.785)
H14: at (2.315, -1.773, 0.360)
H15: at (1.370, 1.930, -1.298)
H16: at (-0.917, 1.190, -1.572)
H17: at (-3.263, 1.023, -0.835)

## CC(=O)/C=C\OCNC(C)=O

Bonds of each atom but hydrogen, with their lengths:
C1: C2 1.507, H12 1.089, H13 1.088, H14 1.085
C2: C1 1.507, O3 1.218, C4 1.473
O3: C2 1.218
C4: C2 1.473, C5 1.340, H15 1.081
C5: C4 1.340, O6 1.357, H16 1.083
O6: C5 1.357, C7 1.423
C7: O6 1.423, N8 1.427, H17 1.089, H18 1.085
N8: C7 1.427, C9 1.372, H19 1.005
C9: N8 1.372, C10 1.506, O11 1.215
C10: C9 1.506, H20 1.083, H21 1.089, H22 1.090
O11: C9 1.215

Double bonds: C2=O3, C4=C5, C9=O11

Angles: C1–C2–O3 121°, C1–C2–C4 120°, O3–C2–C4 119°, C2–C4–C5 129°, C4–C5–O6 124°, C5–O6–C7 115°, O6–C7–N8 113°, C7–N8–C9 122°, N8–C9–C10 115°, N8–C9–O11 122°, C10–C9–O11 123°

C1: at (0.301, 2.957, -1.466)
C2: at (0.505, 1.888, -2.508)
O3: at (1.052, 2.144, -3.566)
C4: at (0.043, 0.512, -2.255)
C5: at (-0.549, 0.013, -1.161)
O6: at (-0.853, 0.750, -0.063)
C7: at (-1.339, -0.006, 1.040)
N8: at (-0.317, -0.739, 1.715)
C9: at (-0.058, -2.058, 1.438)
C10: at (1.119, -2.636, 2.179)
O11: at (-0.732, -2.697, 0.654)
H12: at (-0.756, 3.052, -1.222)
H13: at (0.812, 2.686, -0.544)
H14: at (0.687, 3.895, -1.851)
H15: at (0.214, -0.178, -3.069)
H16: at (-0.825, -1.033, -1.104)
H17: at (-2.094, -0.717, 0.709)
H18: at (-1.770, 0.730, 1.711)
H19: at (0.323, -0.238, 2.306)
H20: at (1.137, -3.708, 2.024)
H21: at (1.059, -2.416, 3.244)
H22: at (2.041, -2.202, 1.792)